Calculated bond dissociation enthalpies (isolated molecules, 298.15 K, ±0.02 eV):

**Cc1ccc2ccccc2c1**

| bond | radicals formed | bond dissociation enthalpy (eV) |
| --- | --- | --- |
| C-C | methyl radical ([CH3]) + [c]1ccc2ccccc2c1 | 4.494 |
| C-H | [CH2]c1ccc2ccccc2c1 + hydrogen atom ([H]) | 3.852 |
| C-H | Cc1[c]cc2ccccc2c1 + hydrogen atom ([H]) | 4.880 |
| C-H | Cc1c[c]c2ccccc2c1 + hydrogen atom ([H]) | 4.895 |
| C-H | Cc1ccc2[c]cccc2c1 + hydrogen atom ([H]) | 4.899 |
| C-H | Cc1ccc2c[c]ccc2c1 + hydrogen atom ([H]) | 4.890 |
| C-H | Cc1ccc2cc[c]cc2c1 + hydrogen atom ([H]) | 4.886 |
| C-H | Cc1ccc2ccc[c]c2c1 + hydrogen atom ([H]) | 4.900 |
| C-H | Cc1[c]c2ccccc2cc1 + hydrogen atom ([H]) | 4.903 |

**O=C(OC(C=NO)Oc1nc(C(F)F)c[nH]1)c1nnns1**

| bond | radicals formed | bond dissociation enthalpy (eV) |
| --- | --- | --- |
| C-O | O=[C]c1nnns1 + [O]C(C=NO)Oc1nc(C(F)F)c[nH]1 | 4.337 |
| C-O | [O]C(=O)c1nnns1 + ON=C[CH]Oc1nc(C(F)F)c[nH]1 | 3.442 |
| C-C | O=C(O[CH]Oc1nc(C(F)F)c[nH]1)c1nnns1 + [CH]=NO | 4.244 |
| N-O | [N]=CC(OC(=O)c1nnns1)Oc1nc(C(F)F)c[nH]1 + hydroxyl radical ([OH]) | 2.779 |
| C-O | O=C(O[CH]C=NO)c1nnns1 + [O]c1nc(C(F)F)c[nH]1 | 2.041 |
| C-O | [O]C(C=NO)OC(=O)c1nnns1 + FC(F)c1c[nH][c]n1 | 4.779 |
| C-C | O=C(OC(C=NO)Oc1n[c]c[nH]1)c1nnns1 + F[CH]F | 4.905 |
| C-F | O=C(OC(C=NO)Oc1nc([CH]F)c[nH]1)c1nnns1 + fluorine atom ([F]) | 4.795 |
| C-C | O=[C]OC(C=NO)Oc1nc(C(F)F)c[nH]1 + [c]1nnns1 | 4.589 |
| C-H | O=C(O[C](C=NO)Oc1nc(C(F)F)c[nH]1)c1nnns1 + hydrogen atom ([H]) | 3.965 |
| C-H | O=C(OC([C]=NO)Oc1nc(C(F)F)c[nH]1)c1nnns1 + hydrogen atom ([H]) | 4.678 |
| O-H | [O]N=CC(OC(=O)c1nnns1)Oc1nc(C(F)F)c[nH]1 + hydrogen atom ([H]) | 3.693 |
| C-H | O=C(OC(C=NO)Oc1nc([C](F)F)c[nH]1)c1nnns1 + hydrogen atom ([H]) | 4.196 |
| C-H | O=C(OC(C=NO)Oc1nc(C(F)F)[c][nH]1)c1nnns1 + hydrogen atom ([H]) | 5.317 |
| N-H | O=C(OC(C=NO)OC1=NC(C(F)F)=C[N]1)c1nnns1 + hydrogen atom ([H]) | 3.982 |

**CC(=O)NCC(N)CC=O**

| bond | radicals formed | bond dissociation enthalpy (eV) |
| --- | --- | --- |
| C-C | methyl radical ([CH3]) + NC(CC=O)CN[C]=O | 3.868 |
| C-N | acetyl radical (C[C]=O) + [NH]CC(N)CC=O | 4.232 |
| C-N | CC([NH])=O + [CH2]C(N)CC=O | 4.254 |
| C-C | [CH2]NC(C)=O + N[CH]CC=O | 3.401 |
| C-N | CC(=O)NC[CH]CC=O + amino radical ([NH2]) | 3.807 |
| C-C | CC(=O)NC[CH]N + [CH2]C=O | 3.328 |
| C-C | [CH2]C(N)CNC(C)=O + formyl radical ([CH]=O) | 3.699 |
| C-H | [CH2]C(=O)NCC(N)CC=O + hydrogen atom ([H]) | 4.300 |
| N-H | CC(=O)[N]CC(N)CC=O + hydrogen atom ([H]) | 4.709 |
| C-H | CC(=O)N[CH]C(N)CC=O + hydrogen atom ([H]) | 4.028 |
| C-H | CC(=O)NC[C](N)CC=O + hydrogen atom ([H]) | 3.971 |
| N-H | CC(=O)NCC([NH])CC=O + hydrogen atom ([H]) | 4.391 |
| C-H | CC(=O)NCC(N)[CH]C=O + hydrogen atom ([H]) | 4.025 |
| C-H | CC(=O)NCC(N)C[C]=O + hydrogen atom ([H]) | 3.901 |

**Fc1cnccn1**

| bond | radicals formed | bond dissociation enthalpy (eV) |
| --- | --- | --- |
| C-F | fluorine atom ([F]) + [c]1cnccn1 | 5.422 |
| C-H | Fc1[c]nccn1 + hydrogen atom ([H]) | 4.697 |
| C-H | Fc1cn[c]cn1 + hydrogen atom ([H]) | 4.759 |
| C-H | Fc1cnc[c]n1 + hydrogen atom ([H]) | 4.724 |